Computed geometry (gas phase, Å, at the energy minimum)

36
C12H22O2
O -2.028 -1.674 0.289
H -0.651 3.190 -1.857
C -1.217 -1.108 0.978
H -2.125 1.049 0.598
H 0.027 1.805 1.546
H -0.398 1.690 -2.749
C -0.079 2.262 -1.876
H 0.800 -2.734 1.325
H -0.292 -0.471 -1.485
H 1.807 0.635 -2.132
C -2.794 -1.025 2.696
C 0.273 2.262 0.587
H -2.834 -0.689 3.726
H -2.985 -2.092 2.629
C 0.870 -2.182 0.385
H 1.846 -1.823 -2.139
H -2.322 0.785 -1.137
H 1.357 2.342 0.510
C 0.202 -0.808 0.565
C 1.749 0.102 -1.185
H 2.344 0.671 -0.464
C 2.316 -2.064 -0.063
C -1.847 1.418 -0.388
H 0.299 -2.742 -0.359
H 2.748 -3.057 -0.189
C -0.328 1.478 -0.582
H -2.260 2.424 -0.475
C 2.381 -1.274 -1.358
H 2.902 -1.553 0.708
H 0.969 2.527 -2.003
H -3.526 -0.496 2.090
H 0.697 -0.286 1.386
H 3.412 -1.164 -1.695
H -0.133 3.275 0.592
C 0.288 0.051 -0.714
O -1.469 -0.725 2.244

Structure: COC(=O)[C@H]1CCCC[C@@H]1C(C)(C)C

33
C11H20O2
C -0.262 0.744 -0.667
H -0.374 -1.994 2.631
C 0.044 -0.036 1.751
C -1.127 -0.905 -2.418
H -0.638 1.180 -2.752
H -2.717 -1.478 -1.094
H 3.507 1.350 -1.965
H 0.591 1.475 3.196
H -0.130 -1.254 -2.688
H 0.039 -0.742 3.794
H 3.725 2.550 -0.660
O 1.904 1.690 -0.690
H 0.146 -2.026 -0.193
H -0.392 1.776 -0.349
C 3.312 1.583 -0.921
C -0.490 -0.938 2.861
C -0.770 -0.188 0.454
C -1.058 0.548 -1.967
C -1.684 -1.775 -1.300
H -2.073 0.910 -1.779
H -0.959 1.763 2.410
C 0.061 1.408 2.246
H 3.739 0.800 -0.299
H -1.317 -2.247 0.758
C -0.861 -1.639 -0.023
H 1.075 -0.342 1.536
H -1.713 -2.820 -1.612
H -1.754 -0.979 -3.308
H -1.551 -0.742 3.033
C 1.215 0.555 -0.920
H 0.551 2.084 1.548
H -1.792 0.151 0.674
O 1.750 -0.463 -1.288

Structure: COC(=O)[C@H]1CCCC[C@H]1C(C)C

33
C11H20O2
H -0.764 -1.310 -0.098
H -2.759 -0.591 1.174
C -0.130 -0.618 1.802
C -1.971 1.456 -1.498
H 1.470 -0.973 -2.255
H 0.107 1.576 0.259
C 1.591 0.218 -0.441
H 2.231 1.488 -2.086
H 1.073 -3.248 3.208
C 2.453 1.330 -1.030
C 1.796 -1.078 -1.220
H 1.944 0.050 0.582
H 1.260 -1.914 -0.773
H 2.294 2.273 -0.506
H 1.726 -1.594 3.377
C -0.545 0.946 -1.676
O 0.238 -1.902 1.963
H 0.043 1.680 -2.227
H -2.423 1.656 -2.471
O 0.019 0.220 2.656
H -1.945 2.407 -0.957
C -0.737 -0.364 0.447
H -0.566 0.034 -2.281
H 0.129 -1.977 4.036
H 2.855 -1.337 -1.236
H -2.135 1.050 1.245
C -2.813 0.459 -0.715
H -3.823 0.844 -0.565
C -2.169 0.149 0.629
C 0.830 -2.192 3.234
H 3.510 1.075 -0.953
H -2.908 -0.465 -1.294
C 0.118 0.651 -0.330

Structure: COC(=O)[C@H]1CCCC[C@@H]1C(C)C

37
C15H20O2
C -0.845 -0.214 0.214
H -3.382 2.804 -0.193
H 2.363 -2.499 -3.552
C 3.233 -2.422 -1.590
H -1.206 2.826 -1.432
C -3.099 0.848 0.684
H -2.733 -0.866 -0.556
H -0.390 -1.154 -0.104
C -2.860 1.873 -0.418
H 3.807 -3.329 -1.719
H -4.165 0.645 0.794
O 0.186 1.166 1.938
H 3.940 -2.061 0.404
H -3.278 1.491 -1.355
H -0.960 0.416 -1.787
C -2.356 -0.448 0.381
H 0.994 1.814 -1.938
H -2.754 1.256 1.639
H 1.387 -0.493 3.559
C 0.907 1.166 -1.063
C 0.347 -0.801 3.634
H -2.526 -1.192 1.159
O -0.206 -1.002 2.331
C 1.748 -0.065 -1.259
H 2.632 0.016 0.690
C 2.570 -0.540 -0.238
H -0.210 -0.037 4.171
H -0.973 2.621 0.299
C 1.685 -0.788 -2.452
H 0.268 -1.759 4.136
H 1.273 1.728 -0.205
C -0.230 0.099 1.558
C 2.421 -1.955 -2.619
C 3.308 -1.709 -0.400
C -0.582 0.855 -0.855
H 1.056 -0.430 -3.258
C -1.369 2.140 -0.597

Structure: COC(=O)[C@H]1CCCC[C@H]1Cc1ccccc1